**Calculated enthalpies of homolysis of COC(=O)C=C(C)c1ccc(C(F)(F)F)cc1 (isolated molecules, 298.15 K, from a machine-learned potential, ±3 kJ/mol)**

bond: radicals formed; enthalpy of homolysis (kJ/mol)
C-H: [CH2]C(=CC(=O)OC)c1ccc(C(F)(F)F)cc1 + [H]; 363
C-O: [CH3] + CC(=CC([O])=O)c1ccc(C(F)(F)F)cc1; 366
C-O: C[O] + CC(=C[C]=O)c1ccc(C(F)(F)F)cc1; 390
C-C: COC(=O)C=[C]c1ccc(C(F)(F)F)cc1 + [CH3]; 396
C-H: [CH2]OC(=O)C=C(C)c1ccc(C(F)(F)F)cc1 + [H]; 414
C-C: CO[C]=O + [CH]=C(C)c1ccc(C(F)(F)F)cc1; 441
C-C: COC(=O)C=C(C)c1cc[c]cc1 + F[C](F)F; 463
C-H: COC(=O)[C]=C(C)c1ccc(C(F)(F)F)cc1 + [H]; 463
C-C: C[C]=CC(=O)OC + FC(F)(F)c1cc[c]cc1; 469
C-H: COC(=O)C=C(C)c1[c]cc(C(F)(F)F)cc1 + [H]; 471
C-H: COC(=O)C=C(C)c1c[c]c(C(F)(F)F)cc1 + [H]; 478
C-F: COC(=O)C=C(C)c1ccc([C](F)F)cc1 + [F]; 493